# Isomers of C10H14F3N3O7S (computed, isolated molecules, 298.15 K, machine-learned potential, ±0.015 eV)

{"isomer": "COC(=O)[C@]1(OC(F)(F)F)CNC(C(N)=O)(C(N)=O)[C@H]1S(C)(=O)=O", "enthalpy_above_the_lowest_of_these_ev": 0.000}
{"isomer": "COC(=O)[C@]1(OC(F)(F)F)CNC(C(N)=O)(C(N)=O)[C@@H]1S(C)(=O)=O", "enthalpy_above_the_lowest_of_these_ev": 0.013}